Calculated geometry and vibrations (isolated molecules, Å, at the energy minimum):

CO/C(CCl)=N/Cc1ccc(OC)cc1, C11H14ClNO2:

29
CO/C(CCl)=N/Cc1ccc(OC)cc1 C11H14ClNO2
H 0.56 -2.41 0.29
C -1.44 -1.99 -1.37
C 1.09 0.95 -0.01
C -0.01 2.09 1.81
H 1.02 3.09 0.22
C 0.73 2.13 0.62
N 0.99 -1.53 -1.60
C -0.39 0.87 2.35
H -2.29 -1.72 -1.99
O -0.31 3.31 2.35
H -0.97 0.82 3.26
H -2.03 2.85 3.41
H 1.53 -2.31 -4.02
C 1.13 -1.58 -0.14
C 0.80 -1.53 -4.22
C -0.03 -0.31 1.70
C -1.05 3.30 3.55
H 2.18 -1.78 0.07
Cl -1.59 -3.73 -0.99
H -1.48 -1.45 -0.43
H -0.51 2.77 4.34
H 1.66 0.98 -0.92
H 0.46 -1.57 -5.25
C -0.16 -1.73 -2.09
H -1.17 4.34 3.84
O -0.36 -1.71 -3.42
H 1.26 -0.57 -4.01
H -0.33 -1.26 2.12
C 0.72 -0.29 0.53

Harmonic vibrations (cm^-1): 18, 24, 48, 57, 92, 118, 148, 182, 200, 235, 257, 262, 285, 315, 350, 379, 422, 450, 487, 521, 566, 614, 645, 691, 720, 763, 795, 820, 834, 844, 854, 923, 946, 983, 1019, 1033, 1062, 1083, 1101, 1128, 1179, 1183, 1186, 1194, 1213, 1226, 1231, 1254, 1284, 1293, 1334, 1338, 1358, 1379, 1453, 1477, 1480, 1490, 1492, 1506, 1507, 1518, 1524, 1554, 1629, 1664, 1727, 3021, 3030, 3058, 3076, 3088, 3113, 3137, 3159, 3166, 3172, 3183, 3188, 3205, 3220
Zero-point energy: 148.3 kcal/mol
Entropy at 298.15 K (vibrations below 60 cm^-1 counted as 60): 521.6 J/(mol K)
Rotational constants (GHz): 0.964, 0.248, 0.218

CN(C)c1cccc(C(=O)Nc2cnc3ocnc3c2)c1, C15H14N4O2:

35
CN(C)c1cccc(C(=O)Nc2cnc3ocnc3c2)c1 C15H14N4O2
H 1.42 0.82 1.35
N 4.08 0.34 1.26
H 3.40 2.27 1.86
C -4.97 0.47 -0.07
C 5.47 0.35 0.87
H 6.07 0.64 1.73
H 2.85 0.91 2.86
H 4.53 1.44 2.95
C -2.91 -0.53 -0.59
H -3.08 -2.52 -1.39
H -8.07 0.98 0.30
C 3.69 1.30 2.28
C -5.56 -0.71 -0.52
H -3.07 1.47 0.25
O -0.89 1.18 0.58
C -3.63 -1.66 -1.02
H 4.55 -0.86 -1.10
N -1.52 -0.59 -0.72
H 5.79 -0.64 0.56
N -4.96 -1.78 -1.00
C 1.78 0.29 0.48
C -7.06 0.67 0.12
H 2.88 -1.50 -2.74
C 3.14 0.00 0.30
C 1.21 -0.76 -1.62
C -0.59 0.24 -0.14
C 0.83 -0.11 -0.45
H 0.49 -1.02 -2.38
H -1.15 -1.41 -1.17
O -6.91 -0.58 -0.40
H 5.68 1.05 0.05
C 3.51 -0.65 -0.89
C 2.56 -1.02 -1.83
N -5.98 1.34 0.34
C -3.59 0.59 -0.09

Harmonic vibrations (cm^-1): 19, 26, 44, 60, 78, 126, 134, 156, 167, 177, 210, 219, 249, 284, 308, 328, 373, 411, 419, 454, 464, 485, 486, 534, 545, 550, 594, 608, 655, 663, 679, 698, 752, 759, 793, 800, 801, 847, 882, 889, 901, 904, 922, 929, 939, 983, 986, 997, 1017, 1087, 1116, 1122, 1130, 1135, 1156, 1166, 1195, 1202, 1216, 1261, 1273, 1305, 1310, 1328, 1341, 1358, 1371, 1388, 1414, 1451, 1475, 1491, 1498, 1504, 1518, 1519, 1533, 1542, 1554, 1565, 1624, 1649, 1655, 1657, 1741, 2988, 2996, 3088, 3094, 3137, 3146, 3157, 3181, 3197, 3225, 3231, 3261, 3277, 3632
Zero-point energy: 172.6 kcal/mol
Entropy at 298.15 K (vibrations below 60 cm^-1 counted as 60): 567.4 J/(mol K)
Rotational constants (GHz): 1.066, 0.111, 0.103

COC(=O)Sc1ncccn1, C6H6N2O2S:

17
COC(=O)Sc1ncccn1 C6H6N2O2S
S -1.51 -0.64 -0.57
C -1.19 2.83 1.08
H -1.71 3.77 0.95
C 0.38 1.43 2.13
H 1.38 -2.49 -3.01
O -0.23 -2.50 -1.68
N 0.01 0.40 1.37
H 0.54 -4.04 -2.72
O 1.13 -0.84 -0.98
H 1.65 -3.37 -1.49
C 0.05 -1.33 -1.09
H 0.11 3.50 2.66
C -0.19 2.68 2.03
C 0.92 -3.14 -2.27
N -1.56 1.84 0.27
H 1.16 1.22 2.86
C -0.93 0.68 0.46

Harmonic vibrations (cm^-1): 31, 56, 93, 134, 161, 189, 254, 298, 355, 403, 461, 488, 542, 634, 681, 764, 797, 816, 834, 1001, 1001, 1004, 1008, 1090, 1110, 1180, 1183, 1203, 1218, 1230, 1284, 1424, 1460, 1474, 1497, 1508, 1601, 1609, 1795, 3069, 3154, 3182, 3186, 3187, 3224
Zero-point energy: 75.6 kcal/mol
Entropy at 298.15 K (vibrations below 60 cm^-1 counted as 60): 424.8 J/(mol K)
Rotational constants (GHz): 2.807, 0.547, 0.488

Cc1ccc(-c2ccccc2)cc1, C13H12:

25
Cc1ccc(-c2ccccc2)cc1 C13H12
H -0.95 0.73 4.42
C 1.09 -0.24 -0.90
H -1.39 -2.09 -4.21
H 1.73 3.45 2.48
H 1.81 -1.10 -2.72
H -1.16 -0.55 2.33
C 0.97 1.86 1.27
C 0.14 0.73 1.20
C -1.24 -0.56 -0.44
C -1.37 -1.27 -1.62
C 1.10 2.58 2.45
H -2.10 -0.39 0.19
C -0.43 -2.28 -3.73
H 0.36 -2.05 -4.44
C -0.41 1.06 3.54
C -0.00 -0.03 -0.06
H 1.49 2.19 0.38
H 2.06 0.15 -0.62
H -2.35 -1.66 -1.90
C 0.41 2.18 3.59
C -0.28 -1.48 -2.47
H 0.51 2.74 4.51
H -0.38 -3.35 -3.51
C -0.54 0.34 2.36
C 0.95 -0.95 -2.09

Harmonic vibrations (cm^-1): 10, 67, 69, 107, 192, 288, 291, 345, 407, 411, 418, 503, 552, 564, 626, 651, 710, 715, 728, 770, 819, 839, 853, 859, 932, 967, 986, 989, 1004, 1008, 1015, 1027, 1044, 1062, 1064, 1101, 1133, 1173, 1199, 1207, 1245, 1292, 1317, 1319, 1342, 1358, 1417, 1433, 1481, 1496, 1502, 1526, 1562, 1610, 1631, 1653, 1665, 3039, 3105, 3127, 3170, 3171, 3178, 3181, 3189, 3190, 3192, 3198, 3209
Zero-point energy: 130.8 kcal/mol
Entropy at 298.15 K (vibrations below 60 cm^-1 counted as 60): 432.8 J/(mol K)
Rotational constants (GHz): 2.841, 0.400, 0.361

C#CC/C=C/OCC(=C)[Si](C)(C)C, C11H18OSi:

31
C#CC/C=C/OCC(=C)[Si](C)(C)C C11H18OSi
H 1.46 -1.27 -4.73
C -0.20 -2.44 -4.24
C -1.92 1.42 1.00
H -0.93 -1.63 1.64
C 0.49 -1.15 -4.23
C 0.70 -0.55 -2.87
C 2.19 1.39 1.70
C 1.08 0.57 -0.32
H -1.75 2.46 0.73
C 0.30 -1.15 -1.74
O 0.44 -0.70 -0.47
H -2.88 1.36 1.51
H -1.99 0.84 0.08
H -1.36 1.74 4.20
H -0.07 -1.41 3.17
H 2.22 1.71 2.73
Si -0.54 0.77 2.09
H 0.53 1.31 -0.90
H 0.37 1.42 4.31
C 1.07 0.93 1.13
H -0.08 -0.45 -4.85
H -1.26 -4.44 -4.23
H 2.10 0.51 -0.71
H -1.81 -1.10 3.09
H 3.12 1.46 1.14
C -0.76 -3.50 -4.23
H 1.21 0.40 -2.85
C -0.87 -1.01 2.54
C -0.42 1.79 3.65
H -0.21 -2.11 -1.76
H -0.22 2.84 3.43

Harmonic vibrations (cm^-1): 25, 38, 44, 74, 98, 130, 141, 153, 161, 169, 176, 180, 204, 213, 220, 230, 310, 314, 331, 362, 384, 496, 543, 593, 642, 654, 664, 680, 699, 702, 708, 735, 773, 781, 784, 864, 866, 877, 887, 957, 960, 974, 988, 1014, 1042, 1073, 1227, 1241, 1243, 1275, 1284, 1286, 1292, 1310, 1344, 1380, 1391, 1454, 1457, 1462, 1465, 1468, 1472, 1480, 1484, 1510, 1657, 1714, 2178, 2988, 3026, 3027, 3029, 3030, 3037, 3059, 3107, 3108, 3110, 3111, 3115, 3115, 3130, 3199, 3207, 3209, 3464
Zero-point energy: 161.6 kcal/mol
Entropy at 298.15 K (vibrations below 60 cm^-1 counted as 60): 559.8 J/(mol K)
Rotational constants (GHz): 1.399, 0.286, 0.264

C#CC/C=C\OCC(=C)[Si](C)(C)C, C11H18OSi:

31
C#CC/C=C\OCC(=C)[Si](C)(C)C C11H18OSi
O -1.27 -0.11 1.32
C 1.11 -0.60 1.42
H -2.98 0.41 -0.34
C -1.23 1.25 1.40
H -1.95 3.10 0.81
H -0.23 -0.40 3.09
C 3.12 -1.31 -0.76
H 0.67 -3.40 -0.13
H -2.64 2.98 -3.68
H -0.73 -2.40 -0.54
H -0.53 -1.82 2.06
H 0.42 -2.86 -1.79
C 0.32 -2.57 -0.75
H -0.49 1.66 2.08
H 3.15 -0.11 1.78
C 2.14 -0.20 2.17
C -2.91 2.07 -1.62
H 1.20 1.31 -1.25
Si 1.31 -1.02 -0.41
C 0.69 0.38 -1.48
C -2.76 2.56 -2.71
H -0.38 0.55 -1.36
H 0.87 0.15 -2.54
C -2.04 2.03 0.69
H -4.07 1.72 0.08
C -3.06 1.50 -0.28
H 2.02 0.03 3.23
H 3.26 -1.58 -1.81
C -0.24 -0.77 2.05
H 3.72 -0.41 -0.58
H 3.53 -2.11 -0.15

Harmonic vibrations (cm^-1): 17, 26, 34, 54, 88, 123, 135, 153, 164, 172, 179, 181, 191, 205, 219, 233, 320, 345, 367, 377, 404, 543, 551, 565, 641, 647, 652, 673, 677, 701, 706, 735, 741, 775, 780, 862, 865, 873, 922, 931, 935, 962, 974, 986, 1039, 1095, 1137, 1225, 1251, 1273, 1286, 1287, 1294, 1310, 1327, 1382, 1433, 1452, 1456, 1457, 1464, 1468, 1471, 1478, 1480, 1503, 1652, 1724, 2175, 3013, 3026, 3028, 3029, 3039, 3096, 3097, 3106, 3108, 3110, 3110, 3111, 3115, 3128, 3168, 3203, 3209, 3465
Zero-point energy: 161.5 kcal/mol
Entropy at 298.15 K (vibrations below 60 cm^-1 counted as 60): 560.3 J/(mol K)
Rotational constants (GHz): 0.971, 0.425, 0.352